Bond strengths of N#Cc1ccc([N+](=O)[O-])o1 (calculated, gas phase, 298.15 K, ±0.5 kcal/mol)

bond: radicals formed, bond dissociation enthalpy (kcal/mol)
- C-N: N#Cc1cc[c]o1 + O=[N+][O-], 72.6
- C-H: N#Cc1[c]cc([N+](=O)[O-])o1 + [H], 121.7
- C-H: N#Cc1c[c]c([N+](=O)[O-])o1 + [H], 122.9
- C-C: [C]#N + O=[N+]([O-])c1cc[c]o1, 136.1